**Reaction energies (calculated, isolated molecules, 298.15 K, from a machine-learned potential, ±0.6 kcal/mol)**

{"reaction": "hydroxymethylacetylene (C#CCO) + CC(=O)OCCl ⇌ C#CC(O)C(=O)OCCl + methane (C)", "type": "reverse of the exchange of groups with methane", "reaction_enthalpy_kcal_per_mol": -2.9, "gibbs_energy_of_reaction_kcal_per_mol": 0.3}
{"reaction": "C#CC(O)C(=O)O + OCCl ⇌ C#CC(O)C(=O)OCCl + water (O)", "type": "reverse of the hydrolysis of the C(=O)-O bond", "reaction_enthalpy_kcal_per_mol": -0.3, "gibbs_energy_of_reaction_kcal_per_mol": 1.1}